# Calculated reaction thermochemistry (isolated molecules, 298.15 K, machine-learned potential, ±0.03 eV)

reaction: type, reaction enthalpy (eV)
O=C(O)CCCF + ClCl ⇌ O=C(O)C(Cl)CCF + Cl: chlorination of a saturated carbon, -1.091
O=C(O)CCCOS(=O)(=O)O + ClCl ⇌ O=C(O)CCC(Cl)OS(=O)(=O)O + Cl: chlorination of a saturated carbon, -1.252